## Calculated tautomeric equilibria (gas phase, 298.15 K, ±0.018 to 0.04 eV)

tautomer A: tautomer B; ΔH (A to B) (eV); ΔG (A to B) (eV); B at equilibrium (%)
N#Cn1cnnc1B(O)OC(=Cc1onnc1Cl)C(=O)CC(F)F: N#Cn1cnnc1B(O)OC(=Cc1onnc1Cl)C(O)=CC(F)F; 0.247; 0.252; <1
C=C(O)NC1CCC(OC(C)=O)C1: CC(=O)NC1CCC(OC(C)=O)C1; -1.087; -1.107; >99
C=C(O)OC1CCC(N=C(C)O)C1: CC(=O)NC1CCC(OC(C)=O)C1; -1.649; -1.699; >99
CC(=O)OC1CCC(N=C(C)O)C1: CC(=O)NC1CCC(OC(C)=O)C1; -0.550; -0.564; >99
C=C(O)NC1CCC(OC(=C)O)C1: CC(=O)NC1CCC(OC(C)=O)C1; -2.147; -2.225; >99
C#CC=C(O)N(C)CCl: C#CCC(=O)N(C)CCl; -0.544; -0.579; >99
C=Cc1cccc(C(O)=CN(C)C)c1: C=Cc1cccc(C(=O)CN(C)C)c1; -0.241; -0.239; >99
CC(O)=NC(C)Cc1ccccc1: CC(=O)NC(C)Cc1ccccc1; -0.490; -0.522; >99
C=C(O)NC(C)Cc1ccccc1: CC(=O)NC(C)Cc1ccccc1; -1.085; -1.110; >99
C#CC(=N)C(O)OCO: C#CC(N)C(=O)OCO; -0.723; -0.718; >99
C#CC(N)=C(O)OCO: C#CC(N)C(=O)OCO; -0.856; -0.850; >99
Nc1cnc(O)nc1N: Nc1c[nH]c(=O)nc1N; 0.082; 0.064; 8
N=c1[nH]c(O)ncc1N: Nc1c[nH]c(=O)nc1N; -0.435; -0.456; >99
Nc1cnc(=O)[nH]c1N: Nc1c[nH]c(=O)nc1N; -0.283; -0.283; >99
N=c1nc(O)[nH]cc1N: Nc1c[nH]c(=O)nc1N; -0.465; -0.479; >99
C=C(O)CC(Br)CCCl: CC(=O)CC(Br)CCCl; -0.468; -0.480; >99
CC(O)=CC(Br)CCCl: CC(=O)CC(Br)CCCl; -0.351; -0.353; >99